## Conformers of CC(=O)C/C=C/C=N/CO, computed (isolated molecules, atoms numbered as in the SMILES, hydrogens last, machine-learned potential, ±0.004 eV)

| conformer | shape | energy above the lowest (eV) |
| --- | --- | --- |
| 1 | C1-C2-C4-C5 171°; C2-C4-C5-C6 -130°; C5-C6-C7-N8 180°; C7-N8-C9-O10 129°; N8-C9-O10-H21 46° | 0.000 |
| 2 | C1-C2-C4-C5 -174°; C2-C4-C5-C6 127°; C5-C6-C7-N8 179°; C7-N8-C9-O10 -130°; N8-C9-O10-H21 -47° | 0.002 |
| 3 | C1-C2-C4-C5 167°; C2-C4-C5-C6 -132°; C5-C6-C7-N8 179°; C7-N8-C9-O10 -129°; N8-C9-O10-H21 -46° | 0.003 |
| 4 | C1-C2-C4-C5 -108°; C2-C4-C5-C6 120°; C5-C6-C7-N8 -180°; C7-N8-C9-O10 -179°; N8-C9-O10-H21 0° | 0.077 |